Heats of reaction (calculated, gas phase, 298.15 K, from a machine-learned potential, ±0.03 eV):

reaction: heat of reaction (eV)
CC(C)(C)N1OC(Cl)C(C#N)C1C(N)=O + Cl -> CC(C)(C)N1OCC(C#N)C1C(N)=O + ClCl: 1.379
CC(C)(C)N1OCC(C#N)C1C(=O)O + N -> CC(C)(C)N1OCC(C#N)C1C(N)=O + O: -0.155
CC(C)(C)N1OCC(C(N)=O)C1C(N)=O -> CC(C)(C)N1OCC(C#N)C1C(N)=O + O: 1.001
CC(C)(C)N1OCC(C#N)C1(Cl)C(N)=O + Cl -> CC(C)(C)N1OCC(C#N)C1C(N)=O + ClCl: 1.007
C#N + CC1CON(C(C)(C)C)C1C(N)=O -> CC(C)(C)N1OCC(C#N)C1C(N)=O + C: -0.263